## Reaction enthalpies from bond strengths (computed, gas phase, 298.15 K, bond dissociation enthalpies in kJ/mol, ±1.8 kJ/mol)

C#CC=CCBr + hydrogen chloride (Cl) → ClC=CCBr + acetylene (C#C)
Broken: C-C in C#CC=CCBr 581.9, Cl-H in hydrogen chloride (Cl) 431.1
Formed: C-Cl in ClC=CCBr 399.1, C-H in acetylene (C#C) 557.2
ΔH = 1013.0 - 956.3 = 56.7 kJ/mol